Calculated positions (Å) and forces (kcal/mol/Å, ±0.2), one bond to hydrogen stretched or pressed. Atoms in the order of the SMILES, hydrogens last

molecule	bond	relaxed length (Å)	length (Å)	force on H, away from its neighbour (kcal/mol/Å)	energy above the relaxed shape (kcal/mol)
c1ccc(O[C@@H]2CC[C@H]([C@H]3CO3)CC2)cc1	C11–H27	1.083	0.953	151.5	8.6

c1ccc(O[C@@H]2CC[C@H]([C@H]3CO3)CC2)cc1

atom	x (Å)	y (Å)	z (Å)	Fx (kcal/mol/Å)	Fy (kcal/mol/Å)	Fz (kcal/mol/Å)
C1	4.106	1.333	-2.354	0.1	0.1	-0.2
C2	3.106	2.289	-2.190	-0.7	-0.3	0.5
C3	1.826	1.909	-1.819	0.9	-0.1	-0.4
C4	1.526	0.561	-1.612	-0.8	0.2	0.2
O5	0.232	0.299	-1.280	0.4	-0.2	-0.1
C6	-0.124	-1.025	-0.870	-0.5	0.6	0.0
C7	-1.642	-1.078	-0.916	0.1	-0.8	-0.1
C8	-2.279	-0.159	0.121	0.2	0.0	0.7
C9	-1.763	-0.468	1.525	0.7	-0.1	-0.3
C10	-2.368	0.463	2.532	0.6	-1.9	0.9
C11	-3.543	0.098	3.319	86.2	-106.1	-52.8
O12	-2.237	0.082	3.905	2.7	0.4	0.0
C13	-0.239	-0.384	1.562	0.0	0.2	-0.4
C14	0.394	-1.315	0.534	-0.1	-1.1	0.3
C15	2.520	-0.401	-1.772	1.0	0.2	-0.2
C16	3.804	-0.003	-2.144	-0.4	-0.4	0.1
H17	5.104	1.630	-2.640	0.3	0.0	0.0
H18	3.324	3.336	-2.347	0.0	0.2	-0.1
H19	1.039	2.638	-1.688	-0.3	0.2	0.0
H20	0.280	-1.743	-1.589	0.0	0.0	0.1
H21	-1.946	-2.111	-0.728	0.1	0.3	0.0
H22	-1.976	-0.816	-1.920	0.0	0.1	-0.1
H23	-3.366	-0.262	0.091	-0.1	0.1	-0.2
H24	-2.044	0.879	-0.126	0.0	0.0	-0.1
H25	-2.059	-1.487	1.798	-0.2	-0.1	0.1
H26	-2.186	1.520	2.358	0.1	0.6	0.0
H27	-4.124	0.775	3.655	-91.4	108.3	53.5
H28	-3.986	-0.880	3.177	1.5	-1.2	-1.4
H29	0.118	-0.629	2.562	0.0	0.0	0.2
H30	0.067	0.645	1.351	-0.1	-0.1	0.1
H31	0.149	-2.354	0.775	0.2	0.7	-0.3
H32	1.480	-1.228	0.562	0.0	0.1	-0.1
H33	2.317	-1.448	-1.612	-0.1	-0.1	0.0
H34	4.570	-0.756	-2.265	-0.1	0.0	0.0